## Calculated geometry (gas phase, Å, at the energy minimum)

### CP(C)CN[C@@H]1C[C@@]2(Cl)CCCN[C@@]2(C#N)N1, C11H20ClN4P

Rotational constants (GHz): 0.807, 0.201, 0.195

37
CP(C)CN[C@@H]1C[C@@]2(Cl)CCCN[C@@]2(C#N)N1
N -1.46 -1.43 -1.89
C -0.81 -0.88 1.72
H -0.89 -1.89 1.32
H -3.33 3.00 2.31
H -4.17 1.75 1.40
C 2.31 -2.41 -2.36
H 5.29 -0.41 -1.21
H 4.10 -0.15 -2.51
N -0.20 0.89 0.25
C 0.41 -0.18 1.08
C 2.42 -0.61 -0.23
H 5.21 -1.53 -2.56
H -1.34 1.56 2.51
C -1.55 0.50 -0.09
H 1.04 0.30 1.83
H 3.03 -0.12 0.54
H -3.19 3.41 -0.17
H 0.67 -1.66 -0.28
H -2.74 0.70 3.15
H 1.95 -1.53 -2.89
C -2.01 -0.05 1.29
P 3.43 -1.97 -0.97
C -3.19 2.17 1.61
H 2.84 -3.05 -3.05
C -2.55 2.68 0.33
Cl -3.49 -1.03 1.11
H 2.21 0.14 -1.01
C -2.30 1.11 2.24
C -1.56 -0.59 -1.11
H 0.35 1.15 -0.55
H -3.15 1.28 -1.04
N 1.23 -1.15 0.40
C 4.61 -0.90 -1.90
N -2.28 1.62 -0.64
H 1.45 -2.97 -1.99
H -1.61 3.17 0.55
H -0.73 -0.95 2.81

### CP(C)CN[C@@H]1C[C@@]2(Cl)CCCN[C@]2(C#N)N1, C11H20ClN4P

Rotational constants (GHz): 0.832, 0.209, 0.191

37
CP(C)CN[C@@H]1C[C@@]2(Cl)CCCN[C@]2(C#N)N1
H -1.37 -3.44 -1.81
N 0.41 1.13 1.21
H 1.47 -0.72 0.26
N 1.40 -0.12 -0.55
C 1.62 2.26 3.88
C 0.44 -2.90 -2.83
H 1.93 1.33 3.41
P -0.12 2.68 3.48
H 0.75 -3.94 -2.85
H -1.96 1.09 3.65
C -0.94 1.12 4.03
H 0.52 3.21 1.24
C -0.11 2.42 1.65
H -1.44 -0.79 -3.32
H -0.40 0.23 3.71
H -1.13 2.62 1.30
C -1.58 -1.39 -2.42
C 0.74 -0.87 -1.60
Cl -1.11 -1.67 0.22
H 0.71 -2.45 -3.79
C 0.49 1.00 -0.22
H -0.99 1.12 5.11
C 0.99 -0.13 -2.88
H 1.73 2.18 4.96
H -0.18 0.39 1.57
H 2.15 -2.29 -1.86
C -1.08 -2.82 -2.65
H -1.72 0.96 -0.34
C -0.78 -0.76 -1.31
N 1.15 -2.24 -1.72
H -1.55 -3.23 -3.55
C -0.86 0.72 -0.96
H 0.92 1.93 -0.61
N 1.20 0.40 -3.89
H 2.27 3.06 3.54
H -2.64 -1.38 -2.19
H -0.93 1.30 -1.89

### C=COC(=O)CCOC, C6H10O3

Rotational constants (GHz): 3.972, 0.710, 0.698

19
C=COC(=O)CCOC
H -2.08 1.11 -1.65
H -2.72 -2.42 -1.17
O 1.83 0.37 0.37
H 1.97 -0.20 2.36
H 4.37 -0.11 0.41
H 0.44 0.76 -1.57
C 3.85 -0.27 1.34
H -3.48 -0.92 -1.76
C -0.14 1.08 -0.71
H 4.41 -0.61 2.20
C -2.82 -1.35 -0.99
C 0.50 0.58 0.55
H -2.11 0.83 0.10
C 2.55 -0.06 1.46
O -0.07 0.41 1.60
C -1.57 0.61 -0.82
H -0.11 2.17 -0.68
H -3.28 -1.19 -0.01
O -1.54 -0.79 -1.04

### C/C=C/C=C/c1ccc(Cl)cc1, C11H11Cl

Rotational constants (GHz): 4.221, 0.237, 0.225

23
C/C=C/C=C/c1ccc(Cl)cc1
C -0.64 -2.66 0.33
H -1.69 -0.27 0.39
C 0.06 -1.48 0.05
C -0.10 1.02 -0.03
C -0.35 3.47 -0.10
H -0.70 5.39 0.78
H 0.70 3.55 -0.34
H -1.12 5.29 -0.92
H -2.16 4.54 0.29
Cl 2.08 -5.53 -0.18
H 0.95 1.13 -0.27
H -1.69 -2.59 0.61
C 1.30 -3.98 -0.09
H 1.99 -0.71 -0.53
C -0.63 -0.20 0.15
C 1.41 -1.60 -0.30
C 2.03 -2.84 -0.37
C -1.13 4.74 0.02
H -1.92 2.14 0.33
C -0.03 -3.91 0.26
C -0.87 2.24 0.08
H 3.08 -2.92 -0.65
H -0.59 -4.81 0.48

### C/C=C/C=C\c1ccc(Cl)cc1, C11H11Cl

Rotational constants (GHz): 1.757, 0.330, 0.288

23
C/C=C/C=C\c1ccc(Cl)cc1
H -0.09 1.32 -3.16
H 0.57 0.90 0.84
C 0.96 2.55 2.97
C 0.35 -2.03 -2.89
H -0.13 -3.20 -1.17
H 0.69 -2.87 -3.48
Cl 0.94 -0.52 -5.05
C -0.54 -1.12 -0.82
H 0.36 3.42 3.26
H 1.71 2.41 3.75
C -1.02 -1.36 0.55
C -0.54 0.15 -1.41
C -0.09 0.34 -2.71
H -0.46 1.02 3.71
H -1.25 -0.92 2.57
H 1.47 2.78 2.04
C 0.11 1.33 2.83
C 0.00 0.61 1.71
C -0.81 -0.59 1.63
C -0.11 -2.20 -1.59
H -0.92 0.99 -0.85
C 0.37 -0.75 -3.44
H -1.58 -2.28 0.69

### C/C=C\C=C\c1ccc(Cl)cc1, C11H11Cl

Rotational constants (GHz): 3.006, 0.265, 0.244

23
C/C=C\C=C\c1ccc(Cl)cc1
C -0.80 -0.95 -0.10
H -0.34 -1.05 0.87
Cl 3.54 4.41 0.15
H -1.00 -2.67 2.01
C -1.79 -1.93 -0.50
H -2.56 -3.45 2.28
H 0.94 0.56 1.44
C -1.72 -3.38 1.59
C 1.77 3.07 -1.38
H -0.93 0.16 -1.87
H 2.01 3.78 -2.15
H -1.24 -4.36 1.56
H -2.94 -3.64 -0.21
C 1.16 1.25 0.64
C -0.45 0.08 -0.90
H -2.23 -1.79 -1.47
C 2.39 3.16 -0.14
H 0.36 1.98 -2.56
C -2.19 -2.99 0.23
C 2.09 2.25 0.87
C 0.84 2.06 -1.59
C 0.52 1.13 -0.60
H 2.58 2.34 1.83